## Reaction thermochemistry (calculated, isolated molecules, 298.15 K, ±0.7 kcal/mol)

reaction,reaction enthalpy (kcal/mol)
CC(CC=O)[Si](C)(C)C + chlorine (ClCl) -> CC(CC=O)[Si](C)(C)CCl + hydrogen chloride (Cl),-26.3
CC(CC=O)[Si](C)(C)C + methylamine (CN) -> CN=CCC(C)[Si](C)(C)C + water (O),-3.6
CC(CC=O)c1ccc(C(F)(F)F)cc1 + nitric acid (O[N+](=O)[O-]) -> CC(CC=O)c1ccc(C(F)(F)F)cc1[N+](=O)[O-] + water (O),-25.8
CC(CC=O)c1ccc(C(F)(F)F)cc1 + methane (C) -> ethane (CC) + O=CCCc1ccc(C(F)(F)F)cc1,3.5
CC(CC=O)c1ccc(F)cc1 + hydrogen ([H][H]) -> CC(CCO)c1ccc(F)cc1,-17.5
CC(CC=O)c1ccc(F)cc1 + methylamine (CN) -> CN=CCC(C)c1ccc(F)cc1 + water (O),-4.9
CC(CC=O)c1ccccc1 + hydrogen ([H][H]) -> CC(CCO)c1ccccc1,-17.3
CC(CC=O)c1ccccc1 + methylamine (CN) -> CN=CCC(C)c1ccccc1 + water (O),-4.2
CC(CC=O)c1ccco1 + chlorine (ClCl) -> CC(c1ccco1)C(Cl)C=O + hydrogen chloride (Cl),-26.9
CC(CC=O)c1ccco1 + methane (C) -> 2-isopropylfuran (CC(C)c1ccco1) + acetaldehyde (CC=O),2.8
CC(CC=O)c1cccs1 + hydrogen ([H][H]) -> CC(CCO)c1cccs1,-17.2
CC(CC=O)c1cccs1 + chlorine (ClCl) -> CC(CC=O)c1sccc1Cl + hydrogen chloride (Cl),-28.2